## Computed bond dissociation enthalpy by substituent (isolated molecules, 298.15 K, from a machine-learned potential, ±0.5 kcal/mol)

| substituent | molecule | product | bond dissociation enthalpy (kcal/mol) |
| --- | --- | --- | --- |
| acetyl | CC(=O)COC(=O)C(O)C(C)=O | CC(=O)CO[C]=O + CC(=O)[CH]O | 74.8 |
| methoxycarbonyl | COC(=O)C(O)C(=O)OCC(C)=O | COC(=O)[CH]O + CC(=O)CO[C]=O | 76.6 |
| cyano | CC(=O)COC(=O)C(O)C#N | CC(=O)CO[C]=O + N#C[CH]O | 79.4 |
| acetamido | CC(=O)COC(=O)C(O)NC(C)=O | CC(=O)CO[C]=O + CC(=O)N[CH]O | 85.3 |
| aminomethyl | CC(=O)COC(=O)C(O)CN | CC(=O)CO[C]=O + NC[CH]O | 91.4 |